Relaxed molecules, calculated positions (Å). Atoms in the order of the SMILES, hydrogens last

atom,x (Å),y (Å),z (Å)
O1,-0.924,-3.419,2.058
N2,-0.400,-2.475,1.481
O3,0.648,-2.531,0.853
C4,-1.114,-1.214,1.580
C5,-0.791,-0.094,0.932
C6,0.306,0.180,-0.002
C7,0.932,1.553,0.016
C8,0.011,1.186,-1.093
N9,0.593,0.905,-2.408
O10,1.731,0.464,-2.448
O11,-0.117,1.134,-3.375
H12,-1.960,-1.297,2.239
H13,-1.450,0.742,1.139
H14,0.957,-0.628,-0.284
H15,0.563,2.278,0.725
H16,1.983,1.593,-0.223
H17,-0.968,1.624,-1.189

SMILES: O=[N+]([O-])/C=C\[C@@H]1C[C@H]1[N+](=O)[O-]

atom,x (Å),y (Å),z (Å)
C1,-1.952,1.971,1.177
C2,-0.865,0.887,1.123
C3,-0.034,0.896,2.394
C4,-1.540,-0.430,0.823
S5,-1.886,-1.549,1.950
C6,-1.890,-0.663,-0.627
C7,-0.875,-1.617,-1.287
C8,0.529,-1.083,-1.241
C9,1.424,-1.509,-0.260
C10,2.700,-0.960,-0.174
C11,3.098,0.023,-1.071
C12,2.217,0.450,-2.060
C13,0.943,-0.100,-2.141
H14,-2.611,1.788,2.025
H15,-2.556,1.992,0.271
H16,-1.492,2.950,1.302
H17,-0.216,1.101,0.267
H18,-0.658,0.700,3.264
H19,0.742,0.134,2.357
H20,0.440,1.869,2.515
H21,-1.892,0.286,-1.166
H22,-2.882,-1.108,-0.693
H23,-0.928,-2.576,-0.772
H24,-1.181,-1.776,-2.323
H25,1.114,-2.271,0.443
H26,3.381,-1.303,0.593
H27,4.090,0.449,-1.006
H28,2.523,1.208,-2.767
H29,0.260,0.237,-2.912

SMILES: CC(C)C(=S)CCc1ccccc1

atom,x (Å),y (Å),z (Å)
C1,-2.729,1.185,2.423
O2,-1.749,1.665,1.531
C3,-1.966,1.214,0.214
C4,-0.696,1.458,-0.573
C5,0.448,0.590,-0.076
O6,0.155,-0.783,-0.437
C7,-0.089,-1.654,0.562
C8,-0.298,-3.035,0.011
O9,-0.122,-1.362,1.729
P10,2.089,1.118,-0.748
C11,1.913,0.589,-2.498
C12,3.115,-0.264,-0.115
H13,-3.730,1.510,2.124
H14,-2.708,0.092,2.472
H15,-2.500,1.591,3.403
H16,-2.213,0.145,0.218
H17,-2.811,1.748,-0.236
H18,-0.876,1.257,-1.631
H19,-0.415,2.507,-0.471
H20,0.502,0.652,1.011
H21,0.660,-3.431,-0.319
H22,-0.706,-3.674,0.786
H23,-0.959,-3.003,-0.851
H24,1.572,-0.442,-2.581
H25,2.884,0.686,-2.986
H26,1.217,1.246,-3.018
H27,3.174,-0.205,0.972
H28,2.714,-1.236,-0.402
H29,4.123,-0.167,-0.514

SMILES: COCC[C@@H](OC(C)=O)P(C)C

atom,x (Å),y (Å),z (Å)
C1,0.283,1.147,2.225
C2,-0.166,0.597,0.950
C3,-0.553,0.150,-0.106
C4,-0.985,-0.387,-1.347
C5,-0.201,-1.133,-2.146
S6,1.452,-1.587,-1.849
H7,1.321,0.885,2.413
H8,0.201,2.233,2.226
H9,-0.320,0.759,3.043
H10,-2.000,-0.187,-1.663
H11,-0.588,-1.516,-3.079
H12,1.553,-0.960,-0.669

SMILES: CC#C/C=C\S

atom,x (Å),y (Å),z (Å)
C1,-2.309,1.823,-0.214
C2,-1.850,0.914,0.646
C3,-0.434,0.839,1.113
C4,0.147,-0.568,0.986
C5,0.120,-1.133,-0.442
C6,0.670,-2.528,-0.413
C7,-0.014,-3.614,-0.772
C8,0.855,-0.217,-1.404
C9,1.570,-0.747,-2.611
C10,2.357,-0.185,-1.455
S11,-0.328,1.291,2.875
C12,-0.824,3.017,2.781
H13,-1.651,2.567,-0.646
H14,-3.348,1.845,-0.511
H15,-2.525,0.181,1.076
H16,0.179,1.553,0.559
H17,-0.414,-1.240,1.642
H18,1.178,-0.555,1.346
H19,-0.920,-1.194,-0.774
H20,1.685,-2.646,-0.044
H21,-1.030,-3.540,-1.139
H22,0.421,-4.601,-0.708
H23,0.369,0.739,-1.545
H24,1.588,-1.819,-2.746
H25,1.526,-0.171,-3.522
H26,2.902,-0.885,-0.840
H27,2.842,0.770,-1.586
H28,-0.127,3.586,2.169
H29,-0.802,3.405,3.797
H30,-1.830,3.111,2.381

SMILES: C=C[C@H](C[C@H](C=C)C1CC1)SC

atom,x (Å),y (Å),z (Å)
C1,-0.875,-4.097,0.221
C2,-1.322,-2.877,-0.074
C3,-0.960,-1.639,0.683
C4,-0.187,-0.647,-0.185
C5,0.132,0.637,0.547
F6,0.835,0.298,1.712
C7,0.972,1.637,-0.231
C8,1.286,2.850,0.636
C9,0.269,2.066,-1.514
H10,-0.212,-4.259,1.062
H11,-1.156,-4.960,-0.364
H12,-1.981,-2.750,-0.928
H13,-0.367,-1.901,1.558
H14,-1.871,-1.151,1.042
H15,0.746,-1.103,-0.527
H16,-0.775,-0.406,-1.073
H17,-0.792,1.119,0.884
H18,1.908,1.134,-0.488
H19,1.797,2.560,1.551
H20,0.365,3.369,0.910
H21,1.917,3.552,0.095
H22,0.838,2.855,-2.004
H23,0.158,1.246,-2.221
H24,-0.724,2.464,-1.295

SMILES: C=CCC[C@@H](F)C(C)C

atom,x (Å),y (Å),z (Å)
C1,-1.653,-0.002,-1.281
C2,-0.199,0.152,-0.879
C3,0.560,-1.168,-0.701
C4,1.761,-0.840,0.214
C5,1.500,0.584,0.752
C6,0.035,0.858,0.454
O7,-0.751,0.227,1.487
N8,-1.854,1.041,1.820
O9,-2.532,0.524,2.626
H10,-2.189,-0.616,-0.556
H11,-1.732,-0.489,-2.253
H12,-2.155,0.964,-1.346
H13,0.320,0.759,-1.628
H14,-0.098,-1.890,-0.216
H15,0.862,-1.594,-1.656
H16,2.704,-0.881,-0.328
H17,1.830,-1.557,1.030
H18,1.720,0.695,1.812
H19,2.099,1.315,0.209
H20,-0.228,1.915,0.439

SMILES: C[C@@H]1CCC[C@@H]1ON=O

atom,x (Å),y (Å),z (Å)
C1,2.209,0.356,0.305
Si2,0.456,0.287,0.942
C3,-0.294,1.990,1.036
C4,0.372,-0.572,2.592
C5,-0.565,-0.744,-0.286
F6,-1.887,-0.831,0.219
C7,-0.649,-0.186,-1.690
C8,-1.424,-1.082,-2.620
F9,-1.498,-0.511,-3.852
F10,-0.769,-2.267,-2.772
H11,2.620,-0.645,0.165
H12,2.271,0.881,-0.649
H13,2.853,0.881,1.011
H14,-1.340,1.935,1.337
H15,0.234,2.604,1.767
H16,-0.245,2.506,0.076
H17,0.789,-1.577,2.534
H18,-0.660,-0.655,2.929
H19,0.932,-0.021,3.350
H20,-0.192,-1.772,-0.326
H21,-1.131,0.792,-1.679
H22,0.353,-0.070,-2.106
H23,-2.435,-1.300,-2.284

SMILES: C[Si](C)(C)[C@@H](F)CC(F)F